Distorted molecules, calculated positions (nm) and forces (kJ/mol/nm, ±9). Atoms in the order of the SMILES, hydrogens last

# N#C[SiH2]CC(=O)O

Energy above the relaxed shape: 15.4 kJ/mol

| atom | x (nm) | y (nm) | z (nm) | Fx (kJ/mol/nm) | Fy (kJ/mol/nm) | Fz (kJ/mol/nm) |
| --- | --- | --- | --- | --- | --- | --- |
| N1 | -0.3411 | 0.0418 | -0.1618 | 34 | 15 | 19 |
| C2 | -0.2391 | 0.0679 | -0.1131 | -59 | -29 | -47 |
| Si3 | -0.0748 | 0.1038 | -0.0348 | 532 | -1427 | -2314 |
| C4 | 0.0017 | -0.0633 | 0.0002 | -18 | -41 | -30 |
| C5 | 0.1355 | -0.0425 | 0.0641 | -8 | -14 | -14 |
| O6 | 0.1825 | 0.0664 | 0.0869 | 6 | 24 | 13 |
| O7 | 0.1989 | -0.1569 | 0.0937 | 26 | 2 | 13 |
| H8 | 0.0026 | 0.1809 | -0.1325 | 14 | -4 | -35 |
| H9 | -0.0998 | 0.1732 | 0.0780 | -526 | 1475 | 2396 |
| H10 | -0.0613 | -0.1232 | 0.0663 | 11 | 9 | -4 |
| H11 | 0.0136 | -0.1219 | -0.0911 | 9 | -3 | 12 |
| H12 | 0.2833 | -0.1323 | 0.1340 | -20 | -5 | -10 |

# O=C(Cl)CCCO

Energy above the relaxed shape: 324.8 kJ/mol

| atom | x (nm) | y (nm) | z (nm) | Fx (kJ/mol/nm) | Fy (kJ/mol/nm) | Fz (kJ/mol/nm) |
| --- | --- | --- | --- | --- | --- | --- |
| O1 | -0.1082 | 0.1180 | 0.1512 | -5966 | 7358 | -916 |
| C2 | -0.0390 | 0.0373 | 0.1806 | 2107 | -5580 | 2657 |
| Cl3 | -0.0676 | -0.0599 | 0.3451 | 484 | 605 | -956 |
| C4 | 0.0495 | -0.0180 | 0.0888 | 7433 | -5515 | 2021 |
| C5 | 0.0816 | 0.0473 | -0.0428 | -4966 | -2635 | 422 |
| C6 | -0.0532 | 0.0037 | -0.1309 | 4511 | 8023 | -1295 |
| O7 | -0.0474 | -0.1230 | -0.1570 | 1565 | -3048 | 1105 |
| H8 | 0.0357 | -0.1384 | 0.0850 | 56 | 2784 | -150 |
| H9 | 0.1634 | -0.0271 | 0.1675 | -2827 | 302 | -2102 |
| H10 | 0.1616 | 0.0012 | -0.0884 | 1815 | -663 | -813 |
| H11 | 0.0841 | 0.1500 | -0.0347 | 283 | 2047 | -22 |
| H12 | -0.1325 | 0.0586 | -0.0775 | -450 | -1064 | -460 |
| H13 | -0.0199 | 0.0711 | -0.2314 | -1549 | -1385 | 1936 |
| H14 | -0.1247 | -0.1475 | -0.1977 | -2496 | -1228 | -1429 |

# C#Cc1ncccc1CC(=O)O

Energy above the relaxed shape: 866.9 kJ/mol

| atom | x (nm) | y (nm) | z (nm) | Fx (kJ/mol/nm) | Fy (kJ/mol/nm) | Fz (kJ/mol/nm) |
| --- | --- | --- | --- | --- | --- | --- |
| C1 | 0.1356 | 0.1263 | 0.2294 | 1290 | 14703 | 51324 |
| C2 | 0.1337 | 0.1014 | 0.1360 | -2948 | -14559 | -46428 |
| C3 | 0.1053 | 0.0340 | 0.0094 | 6831 | 4813 | 545 |
| N4 | 0.2140 | 0.0725 | -0.0803 | -2432 | -2439 | -2075 |
| C5 | 0.1979 | 0.0150 | -0.1995 | 1644 | 1402 | -2753 |
| C6 | 0.0835 | -0.0755 | -0.2581 | 6560 | 4361 | -589 |
| C7 | -0.0062 | -0.0911 | -0.1729 | 687 | 2336 | 8290 |
| C8 | 0.0109 | -0.0434 | -0.0241 | -4152 | -3519 | -3202 |
| C9 | -0.0922 | -0.0798 | 0.0762 | -2291 | -838 | -45 |
| C10 | -0.1956 | 0.0339 | 0.1021 | 4072 | 156 | -4270 |
| O11 | -0.1992 | 0.1277 | 0.0259 | -806 | 295 | 664 |
| O12 | -0.2673 | 0.0057 | 0.2000 | -5283 | 1643 | 4256 |
| H13 | 0.1336 | 0.1639 | 0.3525 | 189 | -1404 | -4579 |
| H14 | 0.2785 | 0.0554 | -0.2814 | -1783 | -1267 | 1969 |
| H15 | 0.0768 | -0.0888 | -0.3610 | 229 | -640 | -1407 |
| H16 | -0.0807 | -0.1491 | -0.1800 | -5682 | -3747 | -967 |
| H17 | -0.0538 | -0.1175 | 0.1703 | 336 | 227 | 152 |
| H18 | -0.1621 | -0.1636 | 0.0440 | 968 | 705 | -53 |
| H19 | -0.3431 | 0.0794 | 0.2177 | 2573 | -2228 | -834 |

# C=CO[C@H](/C=C\[C@@H]1CO1)NC(C)=O

Energy above the relaxed shape: 826.2 kJ/mol

| atom | x (nm) | y (nm) | z (nm) | Fx (kJ/mol/nm) | Fy (kJ/mol/nm) | Fz (kJ/mol/nm) |
| --- | --- | --- | --- | --- | --- | --- |
| C1 | -0.3749 | -0.0256 | 0.2125 | 8060 | 984 | -1830 |
| C2 | -0.2285 | -0.0049 | 0.1724 | -15196 | 6753 | -2500 |
| O3 | -0.2037 | 0.0738 | 0.0678 | 959 | 20 | 1464 |
| C4 | -0.0635 | 0.0523 | 0.0315 | -2797 | 8855 | 748 |
| C5 | -0.0385 | 0.1884 | -0.0437 | 11912 | -7168 | 1975 |
| C6 | 0.1022 | 0.1961 | -0.0879 | -6150 | 3820 | -884 |
| C7 | 0.2283 | 0.1339 | -0.0737 | -9874 | -9418 | 4410 |
| C8 | 0.3470 | 0.1813 | -0.0578 | 6545 | 3300 | -642 |
| O9 | 0.3056 | 0.0994 | -0.1759 | 2169 | 895 | -2186 |
| N10 | -0.0559 | -0.0500 | -0.0394 | 2333 | -13673 | -9646 |
| C11 | 0.0135 | -0.1865 | -0.0035 | -1124 | 4543 | 6294 |
| C12 | 0.0176 | -0.3072 | -0.0912 | -142 | 4391 | -838 |
| O13 | 0.0430 | -0.1845 | 0.1187 | 304 | -1165 | -3017 |
| H14 | -0.4384 | 0.0387 | 0.1643 | -1984 | 1016 | -542 |
| H15 | -0.3826 | -0.0928 | 0.2908 | -907 | -882 | 1248 |
| H16 | -0.1770 | -0.0697 | 0.2034 | 8258 | -8283 | 4020 |
| H17 | 0.0004 | 0.0503 | 0.1127 | 940 | -406 | 1913 |
| H18 | -0.1090 | 0.2393 | -0.0781 | -5475 | 4372 | -2686 |
| H19 | 0.1121 | 0.2795 | -0.1565 | 47 | 500 | -231 |
| H20 | 0.2048 | 0.0248 | -0.0144 | 640 | 2617 | -610 |
| H21 | 0.3540 | 0.2861 | -0.0884 | 831 | -297 | 410 |
| H22 | 0.4153 | 0.1297 | 0.0058 | 570 | 335 | 249 |
| H23 | -0.0837 | -0.0812 | -0.1456 | 242 | 2911 | 3184 |
| H24 | -0.0572 | -0.3634 | -0.0536 | -1858 | -2491 | 1358 |
| H25 | -0.0249 | -0.2657 | -0.1814 | 706 | -664 | -1160 |
| H26 | 0.1164 | -0.3416 | -0.0865 | 989 | -864 | -502 |

# NC(=O)C#CCc1ccccc1

Energy above the relaxed shape: 796.3 kJ/mol

| atom | x (nm) | y (nm) | z (nm) | Fx (kJ/mol/nm) | Fy (kJ/mol/nm) | Fz (kJ/mol/nm) |
| --- | --- | --- | --- | --- | --- | --- |
| N1 | -0.1914 | 0.3425 | -0.2090 | 1387 | 6067 | -762 |
| C2 | -0.1393 | 0.3505 | -0.0815 | -4231 | -17317 | -8123 |
| O3 | -0.1316 | 0.4498 | -0.0451 | 3388 | 15857 | 9424 |
| C4 | -0.1464 | 0.1960 | -0.0341 | 2070 | 783 | 2758 |
| C5 | -0.1176 | 0.0981 | 0.0404 | -2408 | 4201 | -4393 |
| C6 | -0.1313 | -0.0303 | 0.0875 | 3464 | -1977 | 5243 |
| C7 | 0.0134 | -0.1066 | 0.0724 | -5662 | 870 | -104 |
| C8 | 0.0003 | -0.2408 | 0.0443 | 957 | -2255 | 2917 |
| C9 | 0.1282 | -0.3113 | 0.0346 | -9912 | 5940 | 2734 |
| C10 | 0.2255 | -0.2454 | 0.0069 | 12036 | 8510 | 1904 |
| C11 | 0.2448 | -0.0996 | 0.0598 | -1283 | -590 | -4138 |
| C12 | 0.1234 | -0.0244 | 0.0722 | 3745 | -6768 | -298 |
| H13 | -0.1990 | 0.2660 | -0.2583 | -152 | -4900 | -2701 |
| H14 | -0.1562 | 0.4276 | -0.2671 | -1274 | -2027 | 1289 |
| H15 | -0.2076 | -0.1025 | 0.0653 | -646 | 472 | -479 |
| H16 | -0.1355 | 0.0004 | 0.2073 | -228 | -1468 | -2250 |
| H17 | -0.0860 | -0.3167 | 0.0785 | 1294 | 2440 | -1185 |
| H18 | 0.1167 | -0.3950 | 0.0092 | -984 | -12044 | -2802 |
| H19 | 0.3256 | -0.2890 | 0.0040 | -240 | -268 | -863 |
| H20 | 0.3393 | -0.0541 | 0.0158 | -1064 | -301 | 1387 |
| H21 | 0.1204 | 0.0731 | 0.0736 | -257 | 4778 | 441 |

# Clc1ccc(/C=N\Cc2ccccc2)cc1

Energy above the relaxed shape: 156.7 kJ/mol

| atom | x (nm) | y (nm) | z (nm) | Fx (kJ/mol/nm) | Fy (kJ/mol/nm) | Fz (kJ/mol/nm) |
| --- | --- | --- | --- | --- | --- | --- |
| Cl1 | 0.4472 | -0.2195 | 0.2294 | -726 | 519 | -458 |
| C2 | 0.3392 | -0.0937 | 0.1607 | 2122 | 313 | 1313 |
| C3 | 0.3832 | 0.0392 | 0.1788 | -4839 | -946 | -2565 |
| C4 | 0.2886 | 0.1316 | 0.1222 | 1430 | 1708 | 856 |
| C5 | 0.1702 | 0.0980 | 0.0588 | -848 | -814 | -761 |
| C6 | 0.0826 | 0.2082 | -0.0049 | 1130 | -2247 | 1243 |
| N7 | -0.0421 | 0.2178 | -0.0137 | -1933 | -527 | 1477 |
| C8 | -0.1333 | 0.1160 | 0.0656 | 2815 | 2123 | -2888 |
| C9 | -0.1900 | 0.0306 | -0.0386 | 12 | -3923 | 3464 |
| C10 | -0.2100 | 0.0603 | -0.1667 | -637 | 1930 | -2907 |
| C11 | -0.2689 | -0.0277 | -0.2538 | 3 | -868 | 288 |
| C12 | -0.3030 | -0.1571 | -0.2085 | -1936 | 238 | -5195 |
| C13 | -0.2832 | -0.1986 | -0.0860 | 2294 | 2020 | 5112 |
| C14 | -0.2180 | -0.1017 | 0.0055 | -1187 | -853 | -1294 |
| C15 | 0.1385 | -0.0416 | 0.0386 | 2562 | 3110 | 2113 |
| C16 | 0.2232 | -0.1330 | 0.0968 | 39 | -247 | -585 |
| H17 | 0.4674 | 0.0701 | 0.2275 | 1937 | 452 | 1060 |
| H18 | 0.3113 | 0.2426 | 0.1319 | -215 | -1426 | -117 |
| H19 | 0.1410 | 0.2810 | -0.0523 | 741 | 1196 | -796 |
| H20 | -0.2048 | 0.1766 | 0.1104 | -1202 | 1015 | 923 |
| H21 | -0.0738 | 0.0634 | 0.1355 | 302 | -577 | 787 |
| H22 | -0.1888 | 0.1599 | -0.2041 | 124 | -68 | 168 |
| H23 | -0.2885 | 0.0056 | -0.3545 | -61 | -256 | -86 |
| H24 | -0.3582 | -0.2226 | -0.2829 | 783 | 688 | 943 |
| H25 | -0.3139 | -0.2901 | -0.0424 | -179 | -828 | -106 |
| H26 | -0.1979 | -0.1293 | 0.1104 | -146 | 111 | -648 |
| H27 | 0.0520 | -0.0591 | -0.0111 | -2199 | -1179 | -1410 |
| H28 | 0.2074 | -0.2371 | 0.0831 | -185 | -664 | 70 |